Electron affinities of radicals, computed (gas phase, 298.15 K, machine-learned potential, ±2 kJ/mol)

radical                   anion                      electron affinity (kJ/mol)
[CH2]C(=O)C=CC[SiH3]      [CH2-]C(=O)C=CC[SiH3]      198.6
C=C(C=Cc1ccc(Cl)cc1)C[O]  C=C(C=Cc1ccc(Cl)cc1)C[O-]  219.3
[O]C(=O)c1cc(C2CC2)on1    O=C([O-])c1cc(C2CC2)on1    368.3